Calculated enthalpies of isomers (gas phase, 298.15 K):

C6H11NO2 (±0.8 kJ/mol)

isomer: relative enthalpy (kJ/mol)
C/C(=C/CN)CC(=O)O: 0
C/C(=C\CN)CC(=O)O: 16

C14H17F (±1 kJ/mol)

Cc1ccc([C@H]2CCC=C[C@@H]2CF)cc1: 0
Cc1ccc([C@H]2CCC=C[C@H]2CF)cc1: 7

C8H7NO (±1.9 kJ/mol)

N#Cc1cccc(CO)c1: 0
N#C[C@H](O)c1ccccc1: 19
C=Cc1cccc(C=O)n1: 37
C=Cc1cccnc1C=O: 54
CC#Cc1cc[nH]c(=O)c1: 88
C#Cc1ccnc(CO)c1: 145
Cc1ccc(C#[N+][O-])cc1: 189
CC#CC(=C=O)CCC#N: 221

C6H9F2NO3 (±0.9 kJ/mol)

CO/C(CC(=O)O)=N/CC(F)F: 0
CO/C(CC(=O)O)=N\CC(F)F: 11

C13H11F3 (±1.1 kJ/mol)

C#CC[C@H]1C[C@@H]1c1ccc(C(F)(F)F)cc1: 0
C#CC[C@H]1C[C@H]1c1ccc(C(F)(F)F)cc1: 5

C15H11F3 (±3 kJ/mol)

FC(F)(F)c1ccc(/C=C/c2ccccc2)cc1: 0
FC(F)(F)c1cccc(/C=C/c2ccccc2)c1: 0
FC(F)(F)c1ccc([C@H]2C=CC3=CC=C[C@@H]32)cc1: 116
C#C/C=C/C=C/C=C/c1ccc(C(F)(F)F)cc1: 248